Electron affinities of radicals (computed, isolated molecules, 298.15 K, from a machine-learned potential, ±0.6 kcal/mol)

radical: anion | electron affinity (kcal/mol)
CC(C)(C)c1nc([N]O)n(C(N)=O)n1: CC(C)(C)c1nc([N-]O)n(C(N)=O)n1 | 55.4
CC(C)(C)c1nc(N[O])n(C(N)=O)n1: CC(C)(C)c1nc(N[O-])n(C(N)=O)n1 | 40.9
CC(C)(C)c1nc(NO)n(C([NH])=O)n1: CC(C)(C)c1nc(NO)n(C([NH-])=O)n1 | 90.6
CC(C)(C)c1nc(OC(F)(F)F)n(C(C)(C)CB([O])O)n1: CC(C)(C)c1nc(OC(F)(F)F)n(C(C)(C)CB([O-])O)n1 | 80.4
CC(C)(C)c1ncc(C=N[O])c2cc(O)ccc12: CC(C)(C)c1ncc(C=N[O-])c2cc(O)ccc12 | 52.0
CC(C)(C)c1ncc(C=NO)c2cc([O])ccc12: CC(C)(C)c1ncc(C=NO)c2cc([O-])ccc12 | 68.5
CC(C)(C)c1ncc(OC(=O)c2ccc(CC[O])cc2)cn1: CC(C)(C)c1ncc(OC(=O)c2ccc(CC[O-])cc2)cn1 | 56.9
CC(C)(C)C1=NC=N[N]1: CC(C)(C)c1ncn[n-]1 | 75.1
CC(C)(C)c1ncnn1CC1=N[N]N=N1: CC(C)(C)c1ncnn1Cc1nn[n-]n1 | 104.4
CC(C)(C)C1=C(B(O)O)[N]N=N1: CC(C)(C)c1nn[n-]c1B(O)O | 78.8
CC(C)(C)c1nn[nH]c1B([O])O: CC(C)(C)c1nn[nH]c1B([O-])O | 92.9
CC(C)(C)C1=C(CCl)[N]N=N1: CC(C)(C)c1nn[n-]c1CCl | 83.3